Computed enthalpies of homolysis (isolated molecules, 298.15 K, ±0.5 kcal/mol):

CCc1ccc2c(CC)c[nH]c2c1

| bond | radicals formed | enthalpy of homolysis (kcal/mol) |
| --- | --- | --- |
| C-C | methyl radical ([CH3]) + [CH2]c1ccc2c(CC)c[nH]c2c1 | 76.5 |
| C-C | [CH2]c1c[nH]c2cc(CC)ccc12 + methyl radical ([CH3]) | 76.7 |
| C-H | C[CH]c1ccc2c(CC)c[nH]c2c1 + hydrogen atom ([H]) | 86.4 |
| C-H | C[CH]c1c[nH]c2cc(CC)ccc12 + hydrogen atom ([H]) | 86.8 |
| N-H | CCC1=C[N]c2cc(CC)ccc21 + hydrogen atom ([H]) | 89.3 |
| C-H | [CH2]Cc1c[nH]c2cc(CC)ccc12 + hydrogen atom ([H]) | 101.4 |
| C-H | [CH2]Cc1ccc2c(CC)c[nH]c2c1 + hydrogen atom ([H]) | 101.5 |
| C-C | ethyl radical ([CH2]C) + CCc1c[nH]c2c[c]ccc12 | 102.1 |
| C-C | CCc1ccc2[c]c[nH]c2c1 + ethyl radical ([CH2]C) | 109.2 |
| C-H | CCc1c[c]c2c(CC)c[nH]c2c1 + hydrogen atom ([H]) | 112.6 |
| C-H | CCc1[c]cc2c(CC)c[nH]c2c1 + hydrogen atom ([H]) | 112.8 |
| C-H | CCc1[c]c2[nH]cc(CC)c2cc1 + hydrogen atom ([H]) | 113.3 |
| C-H | CCc1ccc2c(CC)[c][nH]c2c1 + hydrogen atom ([H]) | 119.0 |

O=[N+]([O-])CC(CO)C(F)F

| bond | radicals formed | enthalpy of homolysis (kcal/mol) |
| --- | --- | --- |
| C-N | O=[N+][O-] + [CH2]C(CO)C(F)F | 61.0 |
| C-C | O=[N+]([O-])C[CH]C(F)F + [CH2]O | 88.3 |
| C-C | [CH2][N+](=O)[O-] + OC[CH]C(F)F | 91.1 |
| C-C | O=[N+]([O-])C[CH]CO + F[CH]F | 93.0 |
| C-O | [CH2]C(C[N+](=O)[O-])C(F)F + hydroxyl radical ([OH]) | 95.1 |
| C-H | O=[N+]([O-])CC([CH]O)C(F)F + hydrogen atom ([H]) | 96.0 |
| C-H | O=[N+]([O-])[CH]C(CO)C(F)F + hydrogen atom ([H]) | 98.0 |
| C-H | O=[N+]([O-])C[C](CO)C(F)F + hydrogen atom ([H]) | 98.8 |
| C-H | O=[N+]([O-])CC(CO)[C](F)F + hydrogen atom ([H]) | 102.6 |
| O-H | [O]CC(C[N+](=O)[O-])C(F)F + hydrogen atom ([H]) | 106.2 |
| C-F | O=[N+]([O-])CC([CH]F)CO + fluorine atom ([F]) | 120.8 |

CCC1NC(=O)NC1=O

| bond | radicals formed | enthalpy of homolysis (kcal/mol) |
| --- | --- | --- |
| C-C | ethyl radical ([CH2]C) + O=C1[CH]NC(=O)N1 | 76.1 |
| C-H | CC[C]1NC(=O)NC1=O + hydrogen atom ([H]) | 83.1 |
| C-C | methyl radical ([CH3]) + [CH2]C1NC(=O)NC1=O | 91.3 |
| C-H | C[CH]C1NC(=O)NC1=O + hydrogen atom ([H]) | 99.8 |
| C-H | [CH2]CC1NC(=O)NC1=O + hydrogen atom ([H]) | 101.6 |
| N-H | CCC1[N]C(=O)NC1=O + hydrogen atom ([H]) | 107.1 |
| N-H | CCC1NC(=O)[N]C1=O + hydrogen atom ([H]) | 119.8 |

CC(=O)NCCC(C)C(F)(F)F

| bond | radicals formed | enthalpy of homolysis (kcal/mol) |
| --- | --- | --- |
| C-C | [CH2]NC(C)=O + [CH2]C(C)C(F)(F)F | 84.2 |
| C-C | methyl radical ([CH3]) + CC(CCN[C]=O)C(F)(F)F | 88.1 |
| C-C | CC(=O)NCC[CH]C(F)(F)F + methyl radical ([CH3]) | 90.6 |
| C-C | [CH2]CNC(C)=O + C[CH]C(F)(F)F | 90.9 |
| C-H | CC(=O)N[CH]CC(C)C(F)(F)F + hydrogen atom ([H]) | 93.7 |
| C-N | CC([NH])=O + [CH2]CC(C)C(F)(F)F | 95.8 |
| C-N | acetyl radical (C[C]=O) + CC(CC[NH])C(F)(F)F | 96.3 |
| C-H | C[C](CCNC(C)=O)C(F)(F)F + hydrogen atom ([H]) | 97.8 |
| C-H | [CH2]C(=O)NCCC(C)C(F)(F)F + hydrogen atom ([H]) | 99.4 |
| C-H | CC(=O)NC[CH]C(C)C(F)(F)F + hydrogen atom ([H]) | 99.9 |
| C-C | C[CH]CCNC(C)=O + F[C](F)F | 100.2 |
| C-H | [CH2]C(CCNC(C)=O)C(F)(F)F + hydrogen atom ([H]) | 102.7 |
| N-H | CC(=O)[N]CCC(C)C(F)(F)F + hydrogen atom ([H]) | 106.7 |
| C-F | CC(=O)NCCC(C)[C](F)F + fluorine atom ([F]) | 127.5 |

CC(=O)C1CCCS1

| bond | radicals formed | enthalpy of homolysis (kcal/mol) |
| --- | --- | --- |
| C-C | acetyl radical (C[C]=O) + [CH]1CCCS1 | 75.6 |
| C-H | CC(=O)[C]1CCCS1 + hydrogen atom ([H]) | 80.6 |
| C-C | methyl radical ([CH3]) + O=[C]C1CCCS1 | 86.0 |
| C-H | CC(=O)C1CC[CH]S1 + hydrogen atom ([H]) | 92.3 |
| C-H | [CH2]C(=O)C1CCCS1 + hydrogen atom ([H]) | 96.4 |
| C-H | CC(=O)C1C[CH]CS1 + hydrogen atom ([H]) | 98.4 |
| C-H | CC(=O)C1[CH]CCS1 + hydrogen atom ([H]) | 99.3 |

O=[N+]([O-])CCO

| bond | radicals formed | enthalpy of homolysis (kcal/mol) |
| --- | --- | --- |
| C-N | O=[N+][O-] + [CH2]CO | 63.1 |
| C-C | [CH2][N+](=O)[O-] + [CH2]O | 88.7 |
| C-H | O=[N+]([O-])C[CH]O + hydrogen atom ([H]) | 94.5 |
| C-O | [CH2]C[N+](=O)[O-] + hydroxyl radical ([OH]) | 96.4 |
| C-H | O=[N+]([O-])[CH]CO + hydrogen atom ([H]) | 98.9 |
| O-H | [O]CC[N+](=O)[O-] + hydrogen atom ([H]) | 108.3 |

OCn1nnc(O)n1

| bond | radicals formed | enthalpy of homolysis (kcal/mol) |
| --- | --- | --- |
| C-O | hydroxyl radical ([OH]) + [CH2]n1nnc(O)n1 | 90.2 |
| C-H | O[CH]n1nnc(O)n1 + hydrogen atom ([H]) | 91.1 |
| C-N | [CH2]O + OC1=N[N]N=N1 | 91.6 |
| O-H | [O]c1nnn(CO)n1 + hydrogen atom ([H]) | 93.1 |
| O-H | [O]Cn1nnc(O)n1 + hydrogen atom ([H]) | 107.7 |
| C-O | OCn1n[c]nn1 + hydroxyl radical ([OH]) | 121.9 |